Calculated tautomeric equilibria (gas phase, 298.15 K, machine-learned potential, ±0.5 kcal/mol):

{"tautomer_a": "CC(=O)c1cc(S(C)(=O)=O)no1", "tautomer_b": "C=C(O)c1cc(S(C)(=O)=O)no1", "delta_h_a_to_b_kcal_per_mol": 9.4, "delta_g_a_to_b_kcal_per_mol": 10.0}
{"tautomer_a": "COC(=O)C1CCN(C)C1", "tautomer_b": "COC(O)=C1CCN(C)C1", "delta_h_a_to_b_kcal_per_mol": 27.2, "delta_g_a_to_b_kcal_per_mol": 26.7}
{"tautomer_a": "C#Cc1ccnc(Cc2ccccc2)n1", "tautomer_b": "C#CC1=NC(=Cc2ccccc2)NC=C1", "delta_h_a_to_b_kcal_per_mol": 18.8, "delta_g_a_to_b_kcal_per_mol": 18.6}
{"tautomer_a": "C#Cc1ccnc(Cc2ccccc2)n1", "tautomer_b": "C#CC1=CC=NC(=Cc2ccccc2)N1", "delta_h_a_to_b_kcal_per_mol": 18.5, "delta_g_a_to_b_kcal_per_mol": 18.2}
{"tautomer_a": "CCc1cc(OC(C)=O)no1", "tautomer_b": "C=C(O)Oc1cc(CC)on1", "delta_h_a_to_b_kcal_per_mol": 22.6, "delta_g_a_to_b_kcal_per_mol": 23.6}